Reaction energies (computed, gas phase, 298.15 K, ±2 kJ/mol)

| reaction | type | ΔH (kJ/mol) | ΔG (kJ/mol) |
| --- | --- | --- | --- |
| O=C1C=CC=CC1S + [H][H] = O=C1CCC=CC1S | hydrogenation of the C=C bond | -98.2 | -61.9 |
| O=C1C=CC=CC1S + O = OC1(O)C=CC=CC1S | hydration of the carbonyl group | -10.2 | 40.3 |
| O=C1C=CC=CC1S + Br = O=C1C=CC(Br)CC1S | addition of hydrogen bromide to the C=C bond | -56.3 | -10.5 |
| O=C1C=CC=CC1S + Cl = O=C1CC(Cl)C=CC1S | addition of hydrogen chloride to the C=C bond | -34.6 | 10.1 |
| O=CC1C=CC=CC1=O + [H][H] = O=C1C=CC=CC1CO | hydrogenation of the C=O bond | -84.0 | -45.3 |
| O=CC1C=CC=CC1=O + NO = O=CC1C=CC=CC1=NO + O | oxime formation | -50.8 | -43.6 |
| O=CC1C=CC=CC1=O + BrBr = O=CC1C(=O)C=CC(Br)C1Br | addition of bromine to the C=C bond | -96.9 | -49.1 |
| O=CC1C=CC=CC1=O + CN = CN=C1C=CC=CC1C=O + O | imine formation with methylamine | -3.6 | 1.1 |